# Computed geometry (isolated molecules, Å, at the energy minimum)

24
C12H11N
C 1.5602 -1.2444 -2.4125
H 1.7681 2.7211 1.5102
H -2.5132 2.6979 1.4747
C -0.3561 0.1078 1.0680
C -1.5600 0.8004 1.1714
C -1.5709 2.1740 1.3973
C -0.3271 -1.3650 0.8388
C -0.3747 2.8692 1.5216
H -1.6728 -2.9974 0.1545
H 0.7522 -2.8385 -0.4259
C 0.8337 2.1854 1.4215
H 1.7813 0.2860 1.1079
C 1.9085 -0.3162 -3.4402
H -2.4933 0.2618 1.0763
C 0.5593 -1.0053 -1.5537
C -1.2867 -2.0217 -0.0960
H 0.0029 -0.0791 -1.6391
H -0.3812 3.9363 1.6917
H 2.1473 -2.1508 -2.3581
H -0.0291 -1.9524 1.6979
C 0.1738 -1.9272 -0.4846
N 2.2045 0.4258 -4.2797
H -1.9680 -1.3829 -0.6395
C 0.8412 0.8150 1.1974
SMILES: N#C/C=C/[C@@H]1C[C@@H]1c1ccccc1

24
C12H11N
C -3.9107 -0.2785 -0.1243
C 0.1617 0.9895 -0.4437
H 0.0931 1.8325 1.5995
H 3.5444 -3.0001 0.7650
C -2.3332 1.4223 -0.8127
N -4.1924 -1.2092 0.5064
C 1.5393 -2.4838 0.1980
C -0.2610 1.9828 0.5910
H -4.2941 1.2448 -1.5849
H -1.5091 0.1591 0.7423
H -0.3697 -1.6782 -0.3623
H 1.1932 -3.5075 0.1837
C 3.2956 -0.8781 0.5456
H 0.2781 1.3823 -1.4466
H -0.3927 3.0121 0.2920
C -3.5482 0.8611 -0.9061
C 2.8598 -2.1993 0.5245
C 1.0860 -0.1262 -0.0912
H -2.1203 2.2757 -1.4465
H 4.3205 -0.6498 0.8026
C 2.4129 0.1506 0.2411
H 2.7497 1.1789 0.2642
C 0.6580 -1.4523 -0.1102
C -1.2609 0.9711 0.0727
SMILES: N#C/C=C\[C@@H]1C[C@H]1c1ccccc1

23
C11H10N2
N 1.3445 3.1610 -4.7006
H -0.4725 -2.2205 -0.8710
C 1.3633 2.3699 -3.8542
H -1.4820 -1.2534 -2.0424
C -0.8405 -0.1280 -0.2453
C -1.1541 0.4432 2.1569
C 0.2943 -0.1765 -1.2625
C -0.7610 -1.2474 -1.2386
C -0.5372 -0.3416 1.1866
C -0.8492 0.2385 3.4968
C 0.2972 0.8113 -2.3419
H 1.2627 -0.4380 -0.8572
H 0.8900 -1.9533 0.9448
C 0.3681 -1.3032 1.6343
H 2.3818 1.1617 -2.4046
H -1.8646 1.2085 1.8751
H 1.3080 -2.1699 3.3558
H -1.5927 0.6251 -0.4371
C 1.4071 1.3994 -2.8078
H -1.3233 0.8439 4.2586
N 0.0158 -0.6796 3.9314
C 0.6062 -1.4287 2.9958
H -0.6619 1.0775 -2.7729
SMILES: N#C/C=C/[C@@H]1C[C@H]1c1ccncc1

19
C8H9NO
H -1.9125 -1.2634 -0.5542
O 2.5890 -1.7686 0.7587
H -3.1180 -0.3911 0.3789
C -1.1114 -0.0229 1.0196
C 0.8595 0.2177 -0.6405
H -0.7449 2.0920 0.5125
H 0.3315 0.8691 -1.3278
H 3.6279 -1.7839 -0.9554
C -2.2098 0.7200 -1.1045
C 0.3692 0.1878 0.7413
H -1.2986 -0.6085 1.9083
C -2.1280 -0.3099 -0.0704
N -2.2621 1.5496 -1.9079
C 2.7634 -1.4017 -0.3862
H 2.1749 -0.3257 -2.1726
C 1.9074 -0.4679 -1.1335
H -0.3573 1.6657 2.2445
C -0.5053 1.3221 1.2329
H 1.0251 -0.2804 1.4561
SMILES: N#CC[C@@H]1C[C@@H]1/C=C\C=O

19
C8H9NO
C 0.1731 0.0518 -3.5141
H -1.8862 0.0517 3.9201
C 0.1574 -0.2659 0.2853
C 0.4287 0.5820 1.4466
C -0.4871 -0.0344 -2.2089
C -1.4899 -0.1152 2.9042
N 0.7140 0.1328 -4.5325
C -0.2768 0.6547 2.5893
C 1.3436 -0.7604 -0.5234
H 1.3073 1.2154 1.3624
C 0.4633 0.2997 -1.0849
H -0.8723 -1.0467 -2.0842
H 2.3294 -0.4778 -0.1865
H 0.8659 1.3033 -1.1105
H -0.6954 -0.9210 0.3587
H -1.3420 0.6416 -2.2089
O -2.0601 -0.8840 2.1565
H 0.0603 1.3280 3.3664
H 1.2667 -1.7556 -0.9358
SMILES: N#CC[C@@H]1C[C@H]1/C=C\C=O